**Computed enthalpies of homolysis (gas phase, 298.15 K, some bonds left out, machine-learned potential, ±0.02 eV)**

**C=Cc1cccc(NCC(=O)OC)c1**

bond,radicals formed,enthalpy of homolysis (eV)
C-N,C=Cc1cccc([NH])c1 + [CH2]C(=O)OC,3.020
C-H,C=Cc1cccc(N[CH]C(=O)OC)c1 + [H],3.432
C-C,[CH2]Nc1cccc(C=C)c1 + CO[C]=O,3.685
N-H,C=Cc1cccc([N]CC(=O)OC)c1 + [H],3.983
C-H,[CH2]OC(=O)CNc1cccc(C=C)c1 + [H],4.329
C-N,C=Cc1c[c]ccc1 + COC(=O)C[NH],4.379
C-O,C=Cc1cccc(NC[C]=O)c1 + C[O],4.421
C-H,C=[C]c1cccc(NCC(=O)OC)c1 + [H],4.480
C-H,[CH]=Cc1cccc(NCC(=O)OC)c1 + [H],4.850
C-H,C=Cc1[c]c(NCC(=O)OC)ccc1 + [H],4.871
C-H,C=Cc1c[c]cc(NCC(=O)OC)c1 + [H],4.878
C-H,C=Cc1cc[c]c(NCC(=O)OC)c1 + [H],4.911
C-H,C=Cc1[c]ccc(NCC(=O)OC)c1 + [H],4.917
C-C,[CH]=C + COC(=O)CNc1c[c]ccc1,5.020

**C=Cc1cccc(NCC(C)C)c1**

bond,radicals formed,enthalpy of homolysis (eV)
C-N,C=Cc1cccc([NH])c1 + [CH2]C(C)C,3.199
C-C,[CH2]Nc1cccc(C=C)c1 + C[CH]C,3.451
N-H,C=Cc1cccc([N]CC(C)C)c1 + [H],3.825
C-C,C=Cc1cccc(NC[CH]C)c1 + [CH3],3.857
C-H,C=Cc1cccc(N[CH]C(C)C)c1 + [H],3.965
C-H,C=Cc1cccc(NC[C](C)C)c1 + [H],4.215
C-N,C=Cc1c[c]ccc1 + CC(C)C[NH],4.354
C-H,[CH2]C(C)CNc1cccc(C=C)c1 + [H],4.410
C-H,C=[C]c1cccc(NCC(C)C)c1 + [H],4.485
C-H,[CH]=Cc1cccc(NCC(C)C)c1 + [H],4.804
C-H,C=Cc1[c]c(NCC(C)C)ccc1 + [H],4.852
C-H,C=Cc1c[c]cc(NCC(C)C)c1 + [H],4.874
C-H,C=Cc1cc[c]c(NCC(C)C)c1 + [H],4.895
C-H,C=Cc1[c]ccc(NCC(C)C)c1 + [H],4.918
C-C,[CH]=C + CC(C)CNc1c[c]ccc1,5.018

**C=Cc1cccc(NCC(N)=O)c1**

bond,radicals formed,enthalpy of homolysis (eV)
C-N,C=Cc1cccc([NH])c1 + [CH2]C(N)=O,3.120
C-C,[CH2]Nc1cccc(C=C)c1 + N[C]=O,3.490
C-H,C=Cc1cccc(N[CH]C(N)=O)c1 + [H],3.746
N-H,C=Cc1cccc([N]CC(N)=O)c1 + [H],3.807
C-N,C=Cc1c[c]ccc1 + [NH]CC(N)=O,4.359
C-N,C=Cc1cccc(NC[C]=O)c1 + [NH2],4.429
C-H,C=[C]c1cccc(NCC(N)=O)c1 + [H],4.495
C-H,[CH]=Cc1cccc(NCC(N)=O)c1 + [H],4.850
C-H,C=Cc1[c]c(NCC(N)=O)ccc1 + [H],4.882
C-H,C=Cc1c[c]cc(NCC(N)=O)c1 + [H],4.886
C-H,C=Cc1cc[c]c(NCC(N)=O)c1 + [H],4.918
C-H,C=Cc1[c]ccc(NCC(N)=O)c1 + [H],4.926
N-H,C=Cc1cccc(NCC([NH])=O)c1 + [H],4.952
C-C,[CH]=C + NC(=O)CNc1c[c]ccc1,5.041

**C=Cc1cccc(NCCN)c1**

bond,radicals formed,enthalpy of homolysis (eV)
C-N,C=Cc1cccc([NH])c1 + [CH2]CN,3.273
C-C,[CH2]Nc1cccc(C=C)c1 + [CH2]N,3.278
C-N,[CH2]CNc1cccc(C=C)c1 + [NH2],3.815
N-H,C=Cc1cccc([N]CCN)c1 + [H],3.857
C-H,C=Cc1cccc(N[CH]CN)c1 + [H],3.906
C-H,C=Cc1cccc(NC[CH]N)c1 + [H],3.999
N-H,C=Cc1cccc(NCC[NH])c1 + [H],4.353
C-N,C=Cc1c[c]ccc1 + [NH]CCN,4.393
C-H,C=[C]c1cccc(NCCN)c1 + [H],4.481
C-H,[CH]=Cc1cccc(NCCN)c1 + [H],4.817
C-H,C=Cc1[c]c(NCCN)ccc1 + [H],4.865
C-H,C=Cc1c[c]cc(NCCN)c1 + [H],4.868
C-H,C=Cc1cc[c]c(NCCN)c1 + [H],4.902
C-H,C=Cc1[c]ccc(NCCN)c1 + [H],4.912
C-C,[CH]=C + NCCNc1c[c]ccc1,5.014

**C=Cc1cccc(NCCc2ccccc2)c1**

bond,radicals formed,enthalpy of homolysis (eV)
C-C,[CH2]Nc1cccc(C=C)c1 + [CH2]c1ccccc1,3.051
C-N,C=Cc1cccc([NH])c1 + [CH2]Cc1ccccc1,3.264
N-H,C=Cc1cccc([N]CCc2ccccc2)c1 + [H],3.881
C-H,C=Cc1cccc(NC[CH]c2ccccc2)c1 + [H],3.905
C-H,C=Cc1cccc(N[CH]Cc2ccccc2)c1 + [H],3.963
C-N,C=Cc1c[c]ccc1 + [NH]CCc1ccccc1,4.423
C-H,C=[C]c1cccc(NCCc2ccccc2)c1 + [H],4.499
C-C,[CH2]CNc1cccc(C=C)c1 + [c]1ccccc1,4.539
C-H,[CH]=Cc1cccc(NCCc2ccccc2)c1 + [H],4.807
C-H,C=Cc1[c]c(NCCc2ccccc2)ccc1 + [H],4.844
C-H,C=Cc1cccc(NCCc2[c]cccc2)c1 + [H],4.873
C-H,C=Cc1c[c]cc(NCCc2ccccc2)c1 + [H],4.875
C-H,C=Cc1cccc(NCCc2c[c]ccc2)c1 + [H],4.877
C-H,C=Cc1cc[c]c(NCCc2ccccc2)c1 + [H],4.878
C-H,C=Cc1cccc(NCCc2cc[c]cc2)c1 + [H],4.895
C-H,C=Cc1[c]ccc(NCCc2ccccc2)c1 + [H],4.908
C-C,[CH]=C + [c]1cccc(NCCc2ccccc2)c1,5.014

**C=Cc1cccc(NCCl)c1**

bond,radicals formed,enthalpy of homolysis (eV)
C-N,C=Cc1cccc([NH])c1 + [CH2]Cl,3.249
C-Cl,[CH2]Nc1cccc(C=C)c1 + [Cl],3.414
N-H,C=Cc1cccc([N]CCl)c1 + [H],4.003
C-H,C=Cc1cccc(N[CH]Cl)c1 + [H],4.119
C-N,C=Cc1c[c]ccc1 + [NH]CCl,4.462
C-H,C=[C]c1cccc(NCCl)c1 + [H],4.487
C-H,[CH]=Cc1cccc(NCCl)c1 + [H],4.814
C-H,C=Cc1[c]c(NCCl)ccc1 + [H],4.874
C-H,C=Cc1c[c]cc(NCCl)c1 + [H],4.891
C-H,C=Cc1[c]ccc(NCCl)c1 + [H],4.916
C-H,C=Cc1cc[c]c(NCCl)c1 + [H],4.918
C-C,[CH]=C + ClCNc1c[c]ccc1,5.034

**C=Cc1cccc(NCF)c1**

bond,radicals formed,enthalpy of homolysis (eV)
C-N,C=Cc1cccc([NH])c1 + [CH2]F,3.499
N-H,C=Cc1cccc([N]CF)c1 + [H],4.002
C-H,C=Cc1cccc(N[CH]F)c1 + [H],4.278
C-N,C=Cc1c[c]ccc1 + [NH]CF,4.423
C-H,C=[C]c1cccc(NCF)c1 + [H],4.485
C-F,[CH2]Nc1cccc(C=C)c1 + [F],4.740
C-H,[CH]=Cc1cccc(NCF)c1 + [H],4.819
C-H,C=Cc1[c]c(NCF)ccc1 + [H],4.878
C-H,C=Cc1c[c]cc(NCF)c1 + [H],4.885
C-H,C=Cc1[c]ccc(NCF)c1 + [H],4.910
C-H,C=Cc1cc[c]c(NCF)c1 + [H],4.917
C-C,[CH]=C + FCNc1c[c]ccc1,5.024

**C=Cc1cccc(NCN(C)C)c1**

bond,radicals formed,enthalpy of homolysis (eV)
C-N,C=Cc1cccc([NH])c1 + [CH2]N(C)C,2.924
C-N,[CH2]Nc1cccc(C=C)c1 + C[N]C,3.174
C-N,C=Cc1cccc(NC[N]C)c1 + [CH3],3.452
N-H,C=Cc1cccc([N]CN(C)C)c1 + [H],3.844
C-H,C=Cc1cccc(N[CH]N(C)C)c1 + [H],3.922
C-H,[CH2]N(C)CNc1cccc(C=C)c1 + [H],4.032
C-N,C=Cc1c[c]ccc1 + CN(C)C[NH],4.372
C-H,C=[C]c1cccc(NCN(C)C)c1 + [H],4.489
C-H,[CH]=Cc1cccc(NCN(C)C)c1 + [H],4.820
C-H,C=Cc1[c]c(NCN(C)C)ccc1 + [H],4.864
C-H,C=Cc1c[c]cc(NCN(C)C)c1 + [H],4.875
C-H,C=Cc1cc[c]c(NCN(C)C)c1 + [H],4.909
C-H,C=Cc1[c]ccc(NCN(C)C)c1 + [H],4.914
C-C,[CH]=C + CN(C)CNc1c[c]ccc1,5.001